**Electron affinities of radicals (calculated, gas phase, 298.15 K, machine-learned potential, ±0.5 kcal/mol)**

{"radical": "CN(CC[O])C(=O)CC(C)(C)C", "anion": "CN(CC[O-])C(=O)CC(C)(C)C", "electron_affinity_kcal_per_mol": 56.5}
{"radical": "CN(CCO)C(=O)[CH]C(C)(C)C", "anion": "CN(CCO)C(=O)[CH-]C(C)(C)C", "electron_affinity_kcal_per_mol": 46.8}
{"radical": "N#C[CH]OCC=O", "anion": "N#C[CH-]OCC=O", "electron_affinity_kcal_per_mol": 38.1}
{"radical": "N#CCO[CH]C=O", "anion": "N#CCO[CH-]C=O", "electron_affinity_kcal_per_mol": 49.4}
{"radical": "C1CCC2OC[N]C2C1", "anion": "C1CCC2OC[N-]C2C1", "electron_affinity_kcal_per_mol": 26.3}